Electron affinities of radicals, calculated (gas phase, 298.15 K, ±0.6 kcal/mol):

| radical | anion | electron affinity (kcal/mol) |
| --- | --- | --- |
| [CH2]C(=O)OCC(=O)NCc1ccccc1 | [CH2-]C(=O)OCC(=O)NCc1ccccc1 | 55.9 |
| CC(=O)O[CH]C(=O)NCc1ccccc1 | CC(=O)O[CH-]C(=O)NCc1ccccc1 | 39.9 |
| CC(=O)OCC(=O)[N]Cc1ccccc1 | CC(=O)OCC(=O)[N-]Cc1ccccc1 | 72.7 |
| NCCC#C[CH]C(=O)O | NCCC#C[CH-]C(=O)O | 48.2 |
| NCCC#CCC([O])=O | NCCC#CCC(=O)[O-] | 87.2 |
| C=C[N]c1ncc2c[nH]c(B(O)O)c2n1 | C=C[N-]c1ncc2c[nH]c(B(O)O)c2n1 | 54.1 |
| C=CNc1ncc2c(n1)=C(B(O)O)[N]C=2 | C=CNc1ncc2c[n-]c(B(O)O)c2n1 | 67.8 |
| C=CNc1ncc2c[nH]c(B([O])O)c2n1 | C=CNc1ncc2c[nH]c(B([O-])O)c2n1 | 79.9 |